## Electron affinities of radicals (calculated, gas phase, 298.15 K, ±2 kJ/mol)

radical: anion, electron affinity (kJ/mol)
- [NH]C(=O)c1cccc(NC(=O)CO)c1: [NH-]C(=O)c1cccc(NC(=O)CO)c1, 321.9
- NC(=O)c1cccc([N]C(=O)CO)c1: NC(=O)c1cccc([N-]C(=O)CO)c1, 323.8
- NC(=O)c1cccc(NC(=O)[CH]O)c1: NC(=O)c1cccc(NC(=O)[CH-]O)c1, 163.2